Effects of one substituent (calculated, gas phase, 298.15 K, ±0.5 kcal/mol):

Bond dissociation enthalpy:

substituent: molecule; product; bond dissociation enthalpy (kcal/mol)
- benzyl: CC(CN)CCc1ccccc1; C[CH]CN + [CH2]Cc1ccccc1; 88.5
- methyl: CCC(C)CN; [CH2]C + C[CH]CN; 87.1
- fluoro: CC(CN)CF; C[CH]CN + [CH2]F; 91.2
- isopropyl: CC(C)CC(C)CN; [CH2]C(C)C + C[CH]CN; 87.6
- nitro: CC(CN)C[N+](=O)[O-]; C[CH]CN + [CH2][N+](=O)[O-]; 91.3
- methylsulfonyl: CC(CN)CS(C)(=O)=O; C[CH]CN + [CH2]S(C)(=O)=O; 93.4
- vinyl: C=CCC(C)CN; [CH2]C=C + C[CH]CN; 74.1
- dimethylamino: CC(CN)CN(C)C; C[CH]CN + [CH2]N(C)C; 80.8
- carboxy: CC(CN)CC(=O)O; C[CH]CN + [CH2]C(=O)O; 86.2
- carbamoyl: CC(CN)CC(N)=O; C[CH]CN + [CH2]C(N)=O; 87.6
- phenyl: CC(CN)Cc1ccccc1; C[CH]CN + [CH2]c1ccccc1; 77.0
- bromo: CC(CN)CBr; C[CH]CN + [CH2]Br; 90.1

substituent: molecule; product; bond dissociation enthalpy (kcal/mol)
- methylthio: CSc1cnccc1C; CSc1cn[c]cc1C + [H]; 107.1
- ethyl: CCc1cnccc1C; CCc1cn[c]cc1C + [H]; 107.4
- hydroxymethyl: Cc1ccncc1CO; Cc1c[c]ncc1CO + [H]; 107.3
- carbamoyl: Cc1ccncc1C(N)=O; Cc1c[c]ncc1C(N)=O + [H]; 107.6
- methyl: Cc1ccncc1C; Cc1c[c]ncc1C + [H]; 107.4
- methoxycarbonyl: COC(=O)c1cnccc1C; COC(=O)c1cn[c]cc1C + [H]; 107.6
- hydroxy: Cc1ccncc1O; Cc1c[c]ncc1O + [H]; 108.3
- acetoxy: CC(=O)Oc1cnccc1C; CC(=O)Oc1cn[c]cc1C + [H]; 108.1
- tert-butyl: Cc1ccncc1C(C)(C)C; Cc1c[c]ncc1C(C)(C)C + [H]; 107.4
- methoxy: COc1cnccc1C; COc1cn[c]cc1C + [H]; 107.9
- acetamido: CC(=O)Nc1cnccc1C; CC(=O)Nc1cn[c]cc1C + [H]; 108.1
- cyano: Cc1ccncc1C#N; Cc1c[c]ncc1C#N + [H]; 107.9

Deprotonation enthalpy:

substituent: molecule; product; deprotonation enthalpy (kcal/mol)
- chloromethyl: CC(CN)CCCl; CC(C[NH-])CCCl; 387.9
- methylsulfonyl: CC(CN)CS(C)(=O)=O; CC(C[NH-])CS(C)(=O)=O; 378.1
- trifluoromethyl: CC(CN)CC(F)(F)F; CC(C[NH-])CC(F)(F)F; 386.7
- vinyl: C=CCC(C)CN; C=CCC(C)C[NH-]; 392.7
- ethyl: CCCC(C)CN; CCCC(C)C[NH-]; 395.1
- isopropyl: CC(C)CC(C)CN; CC(C)CC(C)C[NH-]; 395.2
- acetoxy: CC(=O)OCC(C)CN; CC(=O)OCC(C)C[NH-]; 392.3
- cyanomethyl: CC(CN)CCC#N; CC(C[NH-])CCC#N; 383.1
- aminomethyl: CC(CN)CCN; CC(C[NH-])CCN; 388.4
- H: CC(C)CN; CC(C)C[NH-]; 396.3
- fluoro: CC(CN)CF; CC(C[NH-])CF; 390.2
- methyl: CCC(C)CN; CCC(C)C[NH-]; 395.3